Tautomers, computed (gas phase, 298.15 K, ±0.014 eV):

tautomer A,tautomer B,ΔH (A to B) (eV),ΔG (A to B) (eV)
C=C(O)CC(C)(C)C,CC(=O)CC(C)(C)C,-0.500,-0.534
CC(O)=CC(C)(C)C,CC(=O)CC(C)(C)C,-0.531,-0.548
C=CCN=CCCC,C=CCNC=CCC,0.169,0.161
OC(O)=CN=C=S,O=C(O)CN=C=S,-0.807,-0.812
C=COC(O)=CC(F)F,C=COC(=O)CC(F)F,-1.017,-1.010
NC(O)=CCC=S,NC(=O)CC=CS,-0.942,-0.966
N=C(O)CCC=S,NC(=O)CC=CS,-0.593,-0.589
N=C(O)CC=CS,NC(=O)CC=CS,-0.509,-0.492
NC(=O)CCC=S,NC(=O)CC=CS,-0.058,-0.019
COCC1=C(O)C1,COCC1CC1=O,-0.962,-0.916
COCC1C=C1O,COCC1CC1=O,-0.972,-0.947